Relaxed molecules, calculated positions (Å). Atoms in no particular order

{"atoms": ["O", "H", "C", "H", "H", "H", "H", "H", "H", "C", "H", "C", "C", "C", "C", "O", "H", "H", "C", "H", "H", "C"],
 "positions": [[-3.243, -2.347, -0.59], [2.652, 1.588, 3.046], [2.22, 1.496, 0.922], [3.046, -0.481, 1.391], [-2.026, 0.318, -1.788], [-1.813, -1.022, -2.888], [1.98, 3.081, 2.39], [-0.015, 0.712, -0.584], [1.488, 1.91, 0.229], [-1.899, -0.764, -1.828], [-0.538, -2.271, -0.971], [1.93, 1.994, 2.337], [-0.695, -1.203, -1.064], [1.339, -0.791, 0.246], [-3.168, -1.415, -1.343], [-4.256, -0.83, -1.888], [-5.02, -1.311, -1.546], [0.937, 1.68, 2.657], [0.169, -0.353, -0.496], [1.479, -1.865, 0.308], [3.195, 1.873, 0.604], [2.234, 0.002, 0.856]]}

Bonds of each atom but hydrogen, with their lengths:
O1: C15 1.201
C3: H9 1.090, C12 1.528, H21 1.093, C22 1.496
C10: H5 1.090, H6 1.094, C13 1.492, C15 1.506
C12: H2 1.090, C3 1.528, H7 1.089, H18 1.090
C13: C10 1.492, H11 1.083, C19 1.339
C14: C19 1.453, H20 1.085, C22 1.342
C15: O1 1.201, C10 1.506, O16 1.350
O16: C15 1.350, H17 0.965
C19: H8 1.084, C13 1.339, C14 1.453
C22: C3 1.496, H4 1.086, C14 1.342

Double bonds: O1=C15, C13=C19, C14=C22

SMILES: CC/C=C\C=C\CC(=O)O

Atoms in the order of the SMILES: C12, C3, C22, C14, C19, C13, C10, C15, O1, O16

---

{"atoms": ["H", "C", "H", "H", "C", "H", "H", "C", "H", "Cl", "H", "C", "C", "H", "O", "H", "C", "C", "C", "C", "N", "O", "F"],
 "positions": [[1.205, 1.863, -0.961], [1.469, -0.844, -1.063], [0.863, -1.3, 1.664], [2.073, -0.304, -1.791], [0.291, 1.354, -0.691], [2.35, -2.214, 2.022], [-2.993, -0.446, 0.271], [-1.987, 1.42, 0.006], [3.196, -1.81, -0.233], [3.1, 0.257, 0.849], [1.164, -1.787, -1.518], [1.65, -1.922, 1.243], [-0.938, -0.687, -0.353], [-0.813, 3.175, -0.326], [-4.186, 1.579, 0.678], [-0.979, -1.768, -0.362], [2.366, -1.202, 0.121], [-0.827, 2.096, -0.337], [-2.067, 0.038, 0.004], [0.251, -0.041, -0.7], [-3.175, 2.198, 0.38], [-3.081, 3.416, 0.371], [1.068, -3.073, 0.726]]}

Bonds of each atom but hydrogen, with their lengths:
C2: H4 1.089, H11 1.091, C17 1.528, C20 1.503
C5: H1 1.080, C18 1.388, C20 1.396
C8: C18 1.386, C19 1.384, N21 1.469
Cl10: C17 1.788
C12: H3 1.088, H6 1.087, C17 1.513, F23 1.390
C13: H16 1.082, C19 1.388, C20 1.397
O15: N21 1.222
C17: C2 1.528, H9 1.088, Cl10 1.788, C12 1.513
C18: C5 1.388, C8 1.386, H14 1.079
C19: H7 1.078, C8 1.384, C13 1.388
C20: C2 1.503, C5 1.396, C13 1.397
N21: C8 1.469, O15 1.222, O22 1.222
O22: N21 1.222
F23: C12 1.390

Double bond: N21=O22
Aromatic bonds: C5:C18, C5:C20, C8:C18, C8:C19, C13:C19, C13:C20

SMILES: O=[N+]([O-])c1ccc(C[C@@H](Cl)CF)cc1

Atoms in the order of the SMILES: O22, N21, O15, C8, C19, C13, C20, C2, C17, Cl10, C12, F23, C5, C18

---

{"atoms": ["H", "H", "O", "H", "H", "C", "C", "H", "H", "O", "C", "H", "C", "C", "C", "C", "H", "H", "H"],
 "positions": [[-2.835, 0.684, 0.415], [0.329, 0.821, 1.766], [-0.741, 0.047, -1.322], [-1.008, 2.995, 1.26], [2.921, -2.655, 0.084], [2.661, -2.374, -0.955], [-0.065, 1.07, 0.777], [0.735, 1.593, 0.249], [1.178, -1.207, -2.078], [3.323, -2.774, -1.886], [-2.523, 1.672, 0.73], [-1.172, -0.753, 0.534], [-1.244, 1.987, 0.937], [-0.366, -0.217, 0.014], [0.831, -1.108, 0.007], [1.487, -1.506, -1.087], [-1.382, 0.762, -1.309], [-3.303, 2.402, 0.884], [1.176, -1.439, 0.983]]}

Bonds of each atom but hydrogen, with their lengths:
O3: C14 1.413, H17 0.960
C6: H5 1.107, O10 1.210, C16 1.466
C7: H2 1.093, H8 1.092, C13 1.502, C14 1.526
O10: C6 1.210
C11: H1 1.083, C13 1.333, H18 1.079
C13: H4 1.084, C7 1.502, C11 1.333
C14: O3 1.413, C7 1.526, H12 1.099, C15 1.492
C15: C14 1.492, C16 1.336, H19 1.087
C16: C6 1.466, H9 1.080, C15 1.336

Double bonds: C6=O10, C11=C13, C15=C16

SMILES: C=CC[C@@H](O)/C=C/C=O

Atoms in the order of the SMILES: C11, C13, C7, C14, O3, C15, C16, C6, O10